A relaxed molecule: computed positions (Å); atoms in the order of the SMILES, hydrogens last

atom x y z
N1 -2.263 1.542 2.385
C2 -1.298 1.708 1.772
C3 -0.095 1.884 0.964
C4 -0.011 0.912 -0.211
O5 0.491 1.269 -1.247
C6 -0.546 -0.483 0.002
C7 -0.011 -1.445 -1.038
C8 1.465 -1.631 -0.880
O9 2.170 -1.201 -0.031
F10 1.963 -2.409 -1.856
H11 -0.036 2.900 0.582
H12 0.780 1.702 1.591
H13 -1.636 -0.429 -0.043
H14 -0.298 -0.811 1.012
H15 -0.481 -2.425 -0.955
H16 -0.194 -1.083 -2.047

SMILES: N#CCC(=O)CCC(=O)F